Effects of one substituent, computed (gas phase, 298.15 K, from a machine-learned potential, ±0.03 eV)

Bond dissociation enthalpy

substituent	molecule	product	bond dissociation enthalpy (eV)
formyl	N#CC(C=O)NC(=O)c1ccccc1	N#C[C](C=O)NC(=O)c1ccccc1 + [H]	3.293
acetyl	CC(=O)C(C#N)NC(=O)c1ccccc1	CC(=O)[C](C#N)NC(=O)c1ccccc1 + [H]	3.343
carbamoyl	N#CC(NC(=O)c1ccccc1)C(N)=O	N#C[C](NC(=O)c1ccccc1)C(N)=O + [H]	3.395
methoxycarbonyl	COC(=O)C(C#N)NC(=O)c1ccccc1	COC(=O)[C](C#N)NC(=O)c1ccccc1 + [H]	3.459
cyano	N#CC(C#N)NC(=O)c1ccccc1	N#C[C](C#N)NC(=O)c1ccccc1 + [H]	3.508
phenyl	N#CC(NC(=O)c1ccccc1)c1ccccc1	N#C[C](NC(=O)c1ccccc1)c1ccccc1 + [H]	3.525
hydroxy	N#CC(O)NC(=O)c1ccccc1	N#C[C](O)NC(=O)c1ccccc1 + [H]	3.603
acetamido	CC(=O)NC(C#N)NC(=O)c1ccccc1	CC(=O)N[C](C#N)NC(=O)c1ccccc1 + [H]	3.632
H	N#CCNC(=O)c1ccccc1	N#C[CH]NC(=O)c1ccccc1 + [H]	3.650
methylthio	CSC(C#N)NC(=O)c1ccccc1	CS[C](C#N)NC(=O)c1ccccc1 + [H]	3.661
dimethylamino	CN(C)C(C#N)NC(=O)c1ccccc1	CN(C)[C](C#N)NC(=O)c1ccccc1 + [H]	3.674
cyclopropyl	N#CC(NC(=O)c1ccccc1)C1CC1	N#C[C](NC(=O)c1ccccc1)C1CC1 + [H]	3.702
methylsulfonyl	CS(=O)(=O)C(C#N)NC(=O)c1ccccc1	CS(=O)(=O)[C](C#N)NC(=O)c1ccccc1 + [H]	3.734
ethyl	CCC(C#N)NC(=O)c1ccccc1	CC[C](C#N)NC(=O)c1ccccc1 + [H]	3.752
aminomethyl	N#CC(CN)NC(=O)c1ccccc1	N#C[C](CN)NC(=O)c1ccccc1 + [H]	3.780
methoxy	COC(C#N)NC(=O)c1ccccc1	CO[C](C#N)NC(=O)c1ccccc1 + [H]	3.842
tert-butyl	CC(C)(C)C(C#N)NC(=O)c1ccccc1	CC(C)(C)[C](C#N)NC(=O)c1ccccc1 + [H]	3.900
nitro	N#CC(NC(=O)c1ccccc1)[N+](=O)[O-]	N#C[C](NC(=O)c1ccccc1)[N+](=O)[O-] + [H]	3.977
trifluoromethyl	N#CC(NC(=O)c1ccccc1)C(F)(F)F	N#C[C](NC(=O)c1ccccc1)C(F)(F)F + [H]	3.990
acetoxy	CC(=O)OC(C#N)NC(=O)c1ccccc1	CC(=O)O[C](C#N)NC(=O)c1ccccc1 + [H]	3.998

substituent	molecule	product	bond dissociation enthalpy (eV)
dimethylamino	CN(C)CNC(=O)C(N)c1cccs1	CN(C)CNC(=O)C([NH])c1cccs1 + [H]	4.386
chloro	NC(C(=O)NCCl)c1cccs1	[NH]C(C(=O)NCCl)c1cccs1 + [H]	4.413
H	CNC(=O)C(N)c1cccs1	CNC(=O)C([NH])c1cccs1 + [H]	4.413
tert-butyl	CC(C)(C)CNC(=O)C(N)c1cccs1	CC(C)(C)CNC(=O)C([NH])c1cccs1 + [H]	4.418
isopropenyl	C=C(C)CNC(=O)C(N)c1cccs1	C=C(C)CNC(=O)C([NH])c1cccs1 + [H]	4.420
phenoxy	NC(C(=O)NCOc1ccccc1)c1cccs1	[NH]C(C(=O)NCOc1ccccc1)c1cccs1 + [H]	4.441

Hydrolysis of the C(=O)-O bond with O

substituent	molecule	product	reaction enthalpy (eV)
fluoro	C=CC(F)OC(=O)CCN	C=CC(O)F + NCCC(=O)O	-0.033
phenoxy	C=CC(OC(=O)CCN)Oc1ccccc1	C=CC(O)Oc1ccccc1 + NCCC(=O)O	0.003
propynyl	C=CC(C#CC)OC(=O)CCN	C=CC(O)C#CC + NCCC(=O)O	0.109
4-nitrophenyl	C=CC(OC(=O)CCN)c1ccc([N+](=O)[O-])cc1	C=CC(O)c1ccc([N+](=O)[O-])cc1 + NCCC(=O)O	0.121
hydroxy	C=CC(O)OC(=O)CCN	C=CC(O)O + NCCC(=O)O	0.125
4-methylphenyl	C=CC(OC(=O)CCN)c1ccc(C)cc1	C=CC(O)c1ccc(C)cc1 + NCCC(=O)O	0.137
H	C=CCOC(=O)CCN	C=CCO + NCCC(=O)O	0.159